One bond to hydrogen stretched or pressed: calculated positions (Å) and forces (eV/Å, ±0.009); atoms in the order of the SMILES, hydrogens last

molecule,bond,relaxed length (Å),length (Å),"force on H, away from its neighbour (eV/Å)",energy above the relaxed shape (eV)
CC(C)[C@@H]1O[C@@H]1[SiH3],C1–H9,1.09,1.31,-3.92,0.52
C=C[C@@H](OC/C=C\S)B(O)O,O11–H22,0.97,1.06,-3.53,0.19

## CC(C)[C@@H]1O[C@@H]1[SiH3]

atom,x (Å),y (Å),z (Å),Fx (eV/Å),Fy (eV/Å),Fz (eV/Å)
C1,-0.07,1.77,0.52,-0.21,0.61,-3.22
C2,0.25,0.30,0.76,0.00,0.02,-0.22
C3,0.38,0.00,2.25,0.00,0.10,0.03
C4,-0.82,-0.56,0.16,-0.03,-0.02,-0.01
O5,-0.50,-1.93,-0.08,0.01,-0.02,0.01
C6,-0.81,-1.08,-1.22,0.00,0.01,0.00
Si7,0.55,-0.82,-2.47,0.00,0.02,0.00
H8,-1.03,2.04,0.98,-0.03,0.04,-0.21
H9,-0.15,2.04,-0.76,0.23,-0.79,3.83
H10,0.69,2.41,0.96,0.02,0.06,-0.19
H11,1.19,0.06,0.27,0.02,0.00,0.00
H12,0.62,-1.05,2.41,0.00,-0.01,-0.02
H13,-0.56,0.21,2.76,0.00,0.00,0.01
H14,1.16,0.61,2.71,-0.01,-0.02,-0.01
H15,-1.80,-0.43,0.61,0.00,0.00,0.00
H16,-1.79,-1.29,-1.63,0.00,0.00,0.01
H17,0.19,0.33,-3.33,0.00,-0.01,0.00
H18,1.85,-0.55,-1.82,0.00,0.00,0.00
H19,0.66,-2.02,-3.31,0.00,0.00,0.00

## C=C[C@@H](OC/C=C\S)B(O)O

atom,x (Å),y (Å),z (Å),Fx (eV/Å),Fy (eV/Å),Fz (eV/Å)
C1,-0.60,1.38,2.21,-0.04,0.02,0.01
C2,-0.83,1.36,0.89,0.01,-0.02,-0.02
C3,0.11,0.73,-0.10,0.03,0.00,0.03
O4,-0.57,-0.23,-0.92,-0.02,0.00,0.01
C5,-1.17,-1.31,-0.20,0.02,-0.01,-0.01
C6,-0.22,-2.08,0.67,-0.01,0.01,0.01
C7,0.90,-2.68,0.23,-0.01,0.01,-0.04
S8,1.55,-2.67,-1.39,0.01,0.00,0.01
B9,0.72,1.80,-1.10,-0.13,-0.13,-0.08
O10,1.54,2.76,-0.61,0.03,0.03,0.02
O11,0.43,1.75,-2.43,-2.06,-2.57,-0.75
H12,-1.28,1.88,2.88,0.02,-0.01,-0.01
H13,0.28,0.92,2.63,0.01,0.00,0.01
H14,-1.72,1.82,0.48,-0.01,0.01,0.00
H15,0.92,0.23,0.45,-0.01,0.00,-0.01
H16,-1.59,-1.96,-0.97,-0.01,-0.01,-0.01
H17,-1.99,-0.93,0.41,-0.01,0.01,0.00
H18,-0.46,-2.18,1.72,0.00,0.00,-0.01
H19,1.51,-3.25,0.92,0.01,-0.01,0.01
H20,0.77,-1.70,-1.86,0.00,0.00,0.00
H21,1.86,3.35,-1.30,0.00,0.01,-0.01
H22,-0.22,0.93,-2.61,2.16,2.68,0.81